## Calculated geometry of O=C(O)C(F)(F)c1ccc2nnc(CO)nc2c1, C10H7F2N3O3 (gas phase, Å, at the energy minimum)

25
O=C(O)C(F)(F)c1ccc2nnc(CO)nc2c1
O -2.59 -2.75 2.61
C -2.32 -2.71 1.44
O -1.64 -3.65 0.77
C -2.65 -1.51 0.54
F -3.79 -0.96 1.00
F -2.87 -1.93 -0.72
C -1.54 -0.50 0.58
C -1.43 0.33 1.73
C -0.42 1.25 1.82
C 0.51 1.36 0.76
N 1.50 2.29 0.85
N 2.36 2.39 -0.11
C 2.23 1.56 -1.20
C 3.27 1.75 -2.26
O 3.12 0.85 -3.32
N 1.31 0.65 -1.38
C 0.40 0.53 -0.38
C -0.64 -0.41 -0.46
H -1.42 -4.34 1.40
H -2.15 0.22 2.53
H -0.30 1.90 2.67
H 4.25 1.62 -1.80
H 3.21 2.78 -2.62
H 2.33 0.32 -3.13
H -0.72 -1.04 -1.33

Rotational constants (GHz): 0.901, 0.220, 0.196